**Computed conformers of OC[C@H]1COCO1 (isolated molecules, atoms numbered as in the SMILES, hydrogens last, ±0.1 kcal/mol)**

conformer	shape	energy above the lowest (kcal/mol)
1	H8-O1-C2-C3 -52°; O1-C2-C3-C4 -53°	0.00
2	H8-O1-C2-C3 -56°; O1-C2-C3-C4 -61°	0.32
3	H8-O1-C2-C3 53°; O1-C2-C3-C4 -170°	0.37
4	H8-O1-C2-C3 -177°; O1-C2-C3-C4 71°	1.48